Conformers (calculated, isolated molecules, atoms numbered as in the SMILES, hydrogens last, ±0.004 eV)

C=C[C@@H](C)CC(C)(C)C

conformer,shape,energy above the lowest (eV)
1,C1-C2-C3-C4 108°; C2-C3-C5-C6 65°; C3-C5-C6-C7 166°,0.000
2,C1-C2-C3-C4 117°; C2-C3-C5-C6 141°; C3-C5-C6-C7 175°,0.040
3,C1-C2-C3-C4 -6°; C2-C3-C5-C6 170°; C3-C5-C6-C7 -42°,0.071
4,C1-C2-C3-C4 -15°; C2-C3-C5-C6 60°; C3-C5-C6-C7 43°,0.075
5,C1-C2-C3-C4 -122°; C2-C3-C5-C6 173°; C3-C5-C6-C7 -161°,0.088

O=C(Cc1cccs1)NO

conformer,shape,energy above the lowest (eV)
1,O1-C2-C3-C4 165°; C2-C3-C4-C5 91°; O1-C2-N9-O10 -10°; C2-N9-O10-H17 5°; hydrogen bond O10-H···O1 1.95 Å,0.000
2,O1-C2-C3-C4 178°; C2-C3-C4-C5 -86°; O1-C2-N9-O10 -10°; C2-N9-O10-H17 5°; hydrogen bond O10-H···O1 1.95 Å,0.005
3,O1-C2-C3-C4 63°; C2-C3-C4-C5 123°; O1-C2-N9-O10 11°; C2-N9-O10-H17 -5°; hydrogen bond O10-H···O1 1.95 Å,0.085
4,O1-C2-C3-C4 -67°; C2-C3-C4-C5 71°; O1-C2-N9-O10 -10°; C2-N9-O10-H17 5°; hydrogen bond O10-H···O1 1.96 Å,0.092
5,O1-C2-C3-C4 116°; C2-C3-C4-C5 114°; O1-C2-N9-O10 158°; C2-N9-O10-H17 105°,0.119

17
O=C(Cc1cccs1)NO conformer 1, 0.000 eV
O 1.162 -2.550 -1.533
C 0.611 -1.574 -1.042
C 0.470 -1.368 0.453
C 0.101 0.018 0.875
C -1.149 0.535 1.076
C -1.134 1.917 1.414
C 0.133 2.425 1.459
S 1.304 1.231 1.097
N 0.018 -0.656 -1.835
O 0.278 -0.785 -3.195
H 1.412 -1.690 0.894
H -0.294 -2.067 0.797
H -2.047 -0.057 0.983
H -2.017 2.500 1.620
H 0.438 3.431 1.691
H -0.077 0.304 -1.549
H 0.792 -1.615 -3.206

17
O=C(Cc1cccs1)NO conformer 2, 0.005 eV
O 1.115 -0.415 -2.967
C 0.566 -0.236 -1.888
C 0.964 -0.981 -0.630
C 0.225 -0.597 0.613
C 0.519 0.417 1.486
C -0.428 0.536 2.539
C -1.426 -0.391 2.446
S -1.217 -1.405 1.084
N -0.473 0.618 -1.787
O -0.715 1.406 -2.905
H 0.850 -2.042 -0.849
H 2.031 -0.805 -0.499
H 1.390 1.047 1.378
H -0.367 1.268 3.329
H -2.265 -0.535 3.105
H -0.712 1.074 -0.923
H -0.059 1.041 -3.530

17
O=C(Cc1cccs1)NO conformer 3, 0.085 eV
O 0.279 -1.588 -1.810
C -0.504 -1.452 -0.882
C -0.089 -1.063 0.516
C 0.543 0.295 0.567
C 0.137 1.357 1.327
C 0.971 2.498 1.173
C 1.994 2.272 0.299
S 1.945 0.688 -0.348
N -1.837 -1.594 -1.087
O -2.194 -2.122 -2.325
H 0.612 -1.828 0.854
H -0.946 -1.069 1.189
H -0.726 1.318 1.975
H 0.815 3.436 1.682
H 2.764 2.957 -0.013
H -2.439 -1.931 -0.356
H -1.323 -2.174 -2.762

17
O=C(Cc1cccs1)NO conformer 4, 0.092 eV
O -1.569 -0.950 -1.335
C -1.447 0.172 -0.868
C -0.146 0.941 -0.847
C 0.854 0.286 0.059
C 1.521 -0.891 -0.137
C 2.361 -1.234 0.956
C 2.314 -0.311 1.962
S 1.249 0.972 1.584
N -2.497 0.777 -0.261
O -3.725 0.138 -0.415
H 0.231 0.948 -1.869
H -0.314 1.974 -0.542
H 1.396 -1.491 -1.025
H 2.972 -2.122 0.995
H 2.849 -0.315 2.896
H -2.598 1.777 -0.266
H -3.452 -0.672 -0.886